**Acidities, calculated (gas phase, 298.15 K, ±0.02 eV)**

**NCC1CCCCC1O**

ion formed	atom	deprotonation enthalpy (eV)
NCC1CCCCC1[O-]	O	16.029

**NCC1CCCCC1S**

ion formed	atom	deprotonation enthalpy (eV)
NCC1CCCCC1[S-]	S	15.073
[NH-]CC1CCCCC1S	N	16.961

**O=CC1CCCCC1F**

ion formed	atom	deprotonation enthalpy (eV)
O=C[C-]1CCCCC1F	C	15.314

**OC1CCCCC1Cl**

ion formed	atom	deprotonation enthalpy (eV)
[O-]C1CCCCC1Cl	O	15.875

**OC1CCCCC1F**

ion formed	atom	deprotonation enthalpy (eV)
[O-]C1CCCCC1F	O	16.019

**OC1CCCCC1S**

ion formed	atom	deprotonation enthalpy (eV)
OC1CCCCC1[S-]	S	14.920